**Proton affinities, computed (isolated molecules, 298.15 K, ±0.5 kcal/mol)**

NC1COC(C(=O)O)C1

ion formed,atom,proton affinity (kcal/mol)
[NH3+]C1COC(C(=O)O)C1,N,224.3
NC1C[OH+]C(C(=O)O)C1,O,203.3

C=C(C)C(CN)CNC(C)=O

ion formed,atom,proton affinity (kcal/mol)
C=C(C)C(C[NH3+])CNC(C)=O,N,238.1

C=CN1CCOCC1

ion formed,atom,proton affinity (kcal/mol)
C=C[NH+]1CCOCC1,N,218.4
C=CN1CC[OH+]CC1,O,192.9